# Computed bonds broken and formed (isolated molecules, 298.15 K, bond dissociation enthalpies in kcal/mol, ±0.5 kcal/mol)

CCc1cocc1N + Cl → Nc1cocc1CCCl + [H][H]
Broken: C-H in CCc1cocc1N 100.9, Cl-H in Cl 103.0
Formed: C-Cl in Nc1cocc1CCCl 85.2, H-H in [H][H] 104.1
ΔH = 203.9 - 189.3 = 14.6 kcal/mol